Computed tautomeric equilibria (isolated molecules, 298.15 K, machine-learned potential, ±0.5 kcal/mol):

tautomer A: tautomer B, ΔH (A to B) (kcal/mol), ΔG (A to B) (kcal/mol), B at equilibrium (%)
CC(C)CC(O)CC(N)=O: CC(C)CC(O)CC(=N)O, 13.2, 13.7, <1
CC(C)CC(O)CC(N)=O: CC(C)CC(O)C=C(N)O, 24.4, 24.8, <1
C=CC(OC#N)C(C)=O: CC=C(OC#N)C(C)=O, -3.8, -4.2, >99
C=CC(OC#N)C(C)=O: C=C(O)C(=CC)OC#N, 6.3, 6.4, <1
C=CC(OC#N)C(C)=O: C=CC(OC#N)=C(C)O, 4.9, 5.2, <1
C=CC(OC#N)C(C)=O: C=CC(OC#N)C(=C)O, 10.8, 10.8, <1
Cc1nnoc1C=NO: CC1=NNOC1=C=NO, 47.2, 46.9, <1
Cc1nnoc1C=NO: CC1=NNOC1=CN=O, 33.3, 34.4, <1
Cc1nnoc1C=NO: Cc1nnoc1CN=O, 17.6, 17.2, <1
C=CCNC(=O)Nc1cccs1: C=CCNC(=O)N=C1CC=CS1, 9.6, 9.0, <1
C=CCNC(=O)Nc1cccs1: C=CCN=C(O)Nc1cccs1, 15.4, 15.2, <1
C=CCNC(=O)Nc1cccs1: C=CCN=C(O)N=C1CC=CS1, 25.8, 25.2, <1
C=CCNC(=O)Nc1cccs1: C=CCNC(O)=Nc1cccs1, 10.5, 10.2, <1
CC(C)c1ccc(C2CC2)c(S)c1: CC(C)C1=CC=C(C2CC2)C(=S)C1, 24.1, 23.9, <1
CC(C)c1ccc(C2CC2)c(S)c1: CC(C)=C1CC=C(C2CC2)C(=S)C1, 29.4, 29.1, <1
CC(C)c1ccc(C2CC2)c(S)c1: CC(C)=C1C=CC(C2CC2)=C(S)C1, 26.8, 25.7, <1
CC(C)c1ccc(C2CC2)c(S)c1: CC(C)C1=CC(=S)C(C2CC2)=CC1, 21.0, 21.1, <1
NC(=O)CC(O)CS: N=C(O)CC(O)CS, 13.7, 13.8, <1
NC(=O)CC(O)CS: NC(O)=CC(O)CS, 22.6, 22.8, <1
CC(C)c1nc2ccc(C=O)cc2[nH]1: CC(C)=c1nc2c([nH]1)=CC(C=O)C=C2, 40.3, 38.6, <1
CC(C)c1nc2ccc(C=O)cc2[nH]1: CC(C)=c1nc2ccc(=CO)cc2[nH]1, 34.0, 32.8, <1
CC(C)c1nc2ccc(C=O)cc2[nH]1: CC(C)=C1Nc2ccc(C=O)cc2N1, 19.6, 17.9, <1
CC(C)c1nc2ccc(C=O)cc2[nH]1: CC(C)C1=Nc2cc(=CO)ccc2=N1, 29.8, 29.8, <1
C#CCOC(=O)c1cccc(S)c1: C#CCOC(=O)C1=CC=CC(=S)C1, 24.7, 24.7, <1
C#CC1CCC1CC(C)=O: C#CC1CCC1CC(=C)O, 11.8, 12.2, <1
C#CC1CCC1CC(C)=O: C#CC1CCC1C=C(C)O, 9.0, 9.5, <1
O=CCNc1cccc(CO)c1: OCC=Nc1cccc(CO)c1, 4.5, 4.6, <1
O=CCNc1cccc(CO)c1: OC=CNc1cccc(CO)c1, 6.3, 5.3, <1
C=Cc1cccc(C=CCC(=O)OC)c1: C=Cc1cccc(C=CC=C(O)OC)c1, 18.9, 19.1, <1
CC(=O)Oc1ccc([N+](=O)[O-])s1: C=C(O)Oc1ccc([N+](=O)[O-])s1, 25.8, 26.2, <1